Computed acidities of C=CC1CCCC(S(C)(=O)=O)C1 (gas phase, 298.15 K, ±2 kJ/mol)

| ion formed | atom | deprotonation enthalpy (kJ/mol) |
| --- | --- | --- |
| C=CC1CCCC(S([CH2-])(=O)=O)C1 | C | 1528.5 |
| C=CC1CCC[C-](S(C)(=O)=O)C1 | C | 1539.9 |